**Geometry and vibrations (computed, isolated molecules, Å, at the energy minimum)**

**C=C(C)OC(F)(F)F, C4H5F3O**

Frequencies (harmonic, cm-1): 54, 113, 195, 196, 346, 391, 423, 492, 495, 585, 621, 710, 741, 849, 867, 932, 1006, 1057, 1078, 1218, 1253, 1291, 1317, 1421, 1462, 1483, 1502, 1726, 3053, 3122, 3159, 3192, 3289
Zero-point energy: 237.1 kJ/mol
Entropy at 298.15 K (vibrations below 60 cm^-1 counted as 60): 365.4 J/(mol K)
Rotational constants (GHz): 3.728, 1.504, 1.327

13
C=C(C)OC(F)(F)F C4H5F3O
C -0.709 -0.954 0.818
C -0.212 -0.343 -0.252
C -0.409 -0.756 -1.668
O 0.586 0.801 -0.232
C 0.899 1.399 0.932
F -0.174 1.819 1.601
F 1.592 0.606 1.749
F 1.646 2.450 0.646
H -1.312 -1.833 0.659
H -0.542 -0.624 1.828
H -1.022 -1.650 -1.714
H -0.895 0.042 -2.228
H 0.553 -0.955 -2.139

**CS[C@]1(OC(F)(F)F)CSN(C#CC(F)F)C1, C8H8F5NOS2**

Frequencies (harmonic, cm-1): 16, 26, 32, 53, 58, 68, 85, 110, 160, 163, 185, 197, 210, 266, 293, 343, 364, 371, 424, 460, 474, 501, 514, 518, 554, 589, 606, 629, 700, 708, 720, 744, 788, 851, 867, 901, 978, 987, 992, 1014, 1047, 1051, 1087, 1111, 1157, 1202, 1210, 1241, 1268, 1274, 1302, 1342, 1351, 1361, 1372, 1427, 1472, 1479, 1493, 1496, 2319, 3058, 3083, 3093, 3107, 3151, 3159, 3161, 3173
Zero-point energy: 428.1 kJ/mol
Entropy at 298.15 K (vibrations below 60 cm^-1 counted as 60): 573.6 J/(mol K)
Rotational constants (GHz): 0.518, 0.264, 0.232

25
CS[C@]1(OC(F)(F)F)CSN(C#CC(F)F)C1 C8H8F5NOS2
C -1.345 -2.408 1.850
S -2.263 -0.865 1.688
C -1.229 -0.005 0.480
O 0.151 0.042 0.892
C 0.628 1.008 1.699
F 0.835 2.155 1.046
F -0.176 1.285 2.726
F 1.788 0.595 2.173
C -1.854 1.365 0.194
S -1.511 1.727 -1.568
N -0.635 0.256 -1.828
C 0.706 0.364 -1.942
C 1.897 0.417 -2.128
C 3.333 0.560 -2.299
F 3.809 -0.332 -3.209
F 3.991 0.314 -1.135
C -1.151 -0.721 -0.874
H -1.387 -3.000 0.940
H -1.832 -2.958 2.651
H -0.314 -2.208 2.129
H -1.466 2.144 0.840
H -2.932 1.297 0.323
H 3.605 1.559 -2.634
H -0.492 -1.584 -0.836
H -2.155 -1.009 -1.180